Geometry (computed, isolated molecules, Å, at the energy minimum):

26
C10H12N2O2
H 1.133 2.701 -0.340
H -0.621 -1.099 -1.335
C 0.326 0.736 -0.664
H 0.982 0.948 1.232
N 0.815 0.244 0.531
H 0.723 -2.691 4.093
H 0.359 3.606 -2.487
C 0.373 -0.547 3.618
H 2.015 -1.398 2.404
H -0.774 -0.996 1.179
C 0.943 -1.255 2.418
H -0.815 -2.370 3.175
H 0.574 -1.816 0.392
C 0.173 -2.028 3.445
O -1.888 0.073 -4.758
C 0.148 2.576 -2.236
C 0.581 2.070 -1.024
N -1.540 -0.401 -3.687
C 0.320 -1.005 1.077
H -0.485 0.091 3.456
H 1.052 -0.214 4.387
C -0.796 0.471 -2.763
O -1.767 -1.548 -3.329
C -0.385 -0.071 -1.554
H -0.896 2.146 -4.090
C -0.551 1.778 -3.138

Structure: O=[N+]([O-])c1cccc(NCC2CC2)c1

24
C9H11NO3
C -1.873 2.459 0.947
H 0.758 -2.903 1.823
C 0.295 2.066 -0.044
H -3.322 0.926 0.607
C 0.438 -1.199 -1.777
C -2.308 1.251 0.420
H 0.813 -4.267 0.716
H 2.324 -3.655 1.441
H 1.701 0.276 -1.170
O -0.052 4.024 1.196
H -0.537 -1.256 -2.249
H -2.535 3.079 1.536
O 0.349 -2.160 -0.690
H 1.213 -1.533 -2.459
H 1.305 2.408 -0.225
H -1.825 -0.508 -0.697
C 1.352 -3.382 1.047
N 0.727 0.120 -1.370
C -0.154 0.857 -0.577
H -0.738 4.475 1.692
O 2.572 -1.944 -0.449
C -0.560 2.854 0.710
C 1.525 -2.429 -0.095
C -1.466 0.441 -0.331

Structure: CC(=O)OCNc1cccc(O)c1

19
C10H4F3NO
O -1.044 -1.117 -1.606
C -1.841 -1.642 0.453
C -2.796 -2.720 -1.615
N -3.512 -3.430 -2.186
C 0.661 0.509 -0.978
C -0.352 -0.391 -0.686
H -0.520 -0.208 2.705
C 2.339 2.134 -0.087
F 2.642 2.304 -1.375
F 3.459 1.750 0.539
F 2.013 3.334 0.409
H 1.295 1.408 2.243
C 0.813 0.885 1.430
C -0.199 -0.016 1.692
H -2.439 -2.114 1.212
H 0.981 0.703 -1.990
C 1.232 1.141 0.112
C -0.797 -0.670 0.607
C -1.935 -1.862 -0.882

Structure: N#Cc1cc2ccc(C(F)(F)F)cc2o1

28
C8H17FN2
H 2.053 0.921 0.748
C -0.102 -0.670 1.959
H 0.715 -0.294 2.574
H 0.584 2.187 -2.690
H -1.547 0.522 2.966
N 0.832 -0.293 -0.317
C -1.471 -0.495 2.578
H 1.470 0.025 -3.630
C -2.443 -0.712 1.406
H 1.528 -1.426 -2.613
C -0.237 0.028 0.609
C 1.641 -0.343 -2.618
H 2.408 -0.678 0.814
H 0.044 2.294 -1.019
C 0.656 0.294 -1.655
H -1.621 -1.183 3.407
H 2.661 -0.101 -2.327
C 0.768 1.817 -1.681
H -1.512 -1.308 -0.478
C -1.628 -0.409 0.126
F 0.134 -2.028 1.757
H -0.254 1.108 0.845
H -0.352 0.013 -1.963
N 2.112 0.066 0.197
H -2.791 -1.742 1.391
H -3.321 -0.075 1.493
H 1.770 2.129 -1.388
H -2.099 0.353 -0.492

Structure: CC(C)N(N)[C@H]1CCC[C@H]1F

25
C9H12N2O2
H 2.415 -0.630 -2.095
C -3.045 0.797 1.156
H -3.376 0.915 -0.883
H -4.895 1.792 0.630
C 3.755 -0.967 0.161
O -2.252 0.588 2.046
H 2.569 -2.701 -0.714
H 4.123 -1.056 1.180
H 3.577 1.113 -0.745
C 0.615 -0.148 -1.116
C 2.048 -0.526 -1.075
H 1.813 -1.849 0.647
H -5.074 0.198 1.373
H -0.060 0.043 1.042
C -4.497 1.123 1.390
N 0.011 0.003 -2.267
C 3.021 0.334 -0.230
C -1.429 0.391 -0.617
H 2.505 0.767 0.626
N -2.690 0.724 -0.173
C -0.256 0.087 -0.011
C 2.473 -1.741 -0.213
H -4.597 1.575 2.370
O -1.318 0.354 -1.950
H 4.565 -1.187 -0.532

Structure: CC(=O)Nc1cc(C2CCC2)no1

15
C4H7N3O
H -0.802 1.548 0.512
H 2.583 -0.708 1.517
C -0.009 0.824 0.528
C 1.028 0.710 1.422
N 1.269 -0.972 -0.043
N -2.037 -0.448 -1.272
H -0.368 0.080 -2.379
H -0.319 -1.610 -1.885
O 1.406 1.411 2.512
N 1.766 -0.353 1.059
H -2.584 -0.642 -2.099
C -0.612 -0.606 -1.566
H 0.795 2.141 2.628
H -2.318 -1.120 -0.570
C 0.202 -0.254 -0.365

Structure: NCc1cc(O)[nH]n1